Heats of reaction (calculated, isolated molecules, 298.15 K, ±0.7 kcal/mol):

| reaction | heat of reaction (kcal/mol) | Gibbs energy of reaction (kcal/mol) |
| --- | --- | --- |
| CS(=O)(=O)COC(=S)CF + ClCl (chlorine) → CS(=O)(=O)COC(=S)C(F)Cl + Cl (hydrogen chloride) | -28.0 | -26.7 |
| CS(=O)(=O)COC(=S)Cc1cccs1 + ClCl (chlorine) → CS(=O)(=O)C(Cl)OC(=S)Cc1cccs1 + Cl (hydrogen chloride) | -24.6 | -24.2 |
| CS(=O)CC(=S)OCN + ClCl (chlorine) → CS(=O)C(Cl)C(=S)OCN + Cl (hydrogen chloride) | -25.1 | -24.5 |
| CS(=O)CC(=S)OCc1ccc(C#N)cc1 + ClCl (chlorine) → CS(=O)CC(=S)OC(Cl)c1ccc(C#N)cc1 + Cl (hydrogen chloride) | -26.3 | -26.1 |
| CS(=O)COC(=S)CC(=O)O + CN (methylamine) → CNC(=O)CC(=S)OCS(C)=O + O (water) | -8.2 | -7.4 |
| CS(=O)COC(=S)CCF + C (methane) → CC(=S)OCS(C)=O + CCF | 0.9 | -1.6 |
| CS(=O)COC(=S)CCO + C (methane) → CC(=S)OCS(C)=O + CCO (ethanol) | 5.9 | 1.5 |
| CS(=O)COC(=S)Cc1ccc(C(F)(F)F)cc1 + C (methane) → CCc1ccc(C(F)(F)F)cc1 + CS(=O)COC=S | 9.4 | 5.8 |
| CSCC(=S)OCBr + C (methane) → CC(=S)OCBr + CSC (dimethyl sulfide) | 2.7 | 0.2 |
| CSCOC(=S)CB(O)O + ClCl (chlorine) → CSCOC(=S)C(Cl)B(O)O + Cl (hydrogen chloride) | -23.2 | -22.5 |
| CSCOC(=S)CC#N + ClCl (chlorine) → CSCOC(=S)C(Cl)C#N + Cl (hydrogen chloride) | -20.9 | -20.3 |
| CSCOC(=S)CCC(C)=O + ClCl (chlorine) → CC(=O)CCC(=S)OCSCCl + Cl (hydrogen chloride) | -27.4 | -26.2 |